Proton affinities, calculated (isolated molecules, 298.15 K, ±0.4 kcal/mol)

C#CCC=NCC=O

ion formed	atom	proton affinity (kcal/mol)
C#CCC=[NH+]CC=O	N	222.2

C#CCC=NCN

ion formed	atom	proton affinity (kcal/mol)
C#CCC=[NH+]CN	N	228.6
C#CCC=NC[NH3+]	N	216.7